Computed positions (Å), relaxed positions (Å), forces (eV/Å, ±0.009) and work on the way back, half of force times distance (eV), a distorted molecule. Atoms in the order of the SMILES, hydrogens last

c1ccc(C2COOC2)cc1

Positions:
C1 -0.506 2.846 0.813
C2 0.808 2.583 0.428
C3 1.124 1.242 0.064
C4 0.284 0.252 -0.079
C5 0.656 -1.076 -0.371
C6 0.382 -2.164 0.512
O7 -0.830 -2.908 0.035
O8 -0.350 -3.013 -1.348
C9 -0.064 -1.554 -1.678
C10 -1.041 0.498 0.459
C11 -1.527 1.848 0.775
H12 -0.797 3.796 1.175
H13 1.510 3.394 0.515
H14 2.245 1.196 -0.329
H15 1.720 -1.113 -0.627
H16 1.218 -2.909 0.735
H17 -0.013 -1.815 1.565
H18 -1.012 -1.097 -1.752
H19 0.515 -1.605 -2.507
H20 -1.739 -0.315 0.418
H21 -2.380 1.953 1.142

Relaxed positions:
C1 -0.530 2.833 0.833
C2 0.780 2.599 0.434
C3 1.169 1.325 0.030
C4 0.257 0.272 0.019
C5 0.680 -1.107 -0.408
C6 0.340 -2.219 0.602
O7 -0.771 -2.908 0.044
O8 -0.385 -2.983 -1.358
C9 -0.085 -1.625 -1.642
C10 -1.060 0.519 0.418
C11 -1.450 1.788 0.823
H12 -0.833 3.821 1.148
H13 1.501 3.404 0.439
H14 2.191 1.145 -0.276
H15 1.751 -1.107 -0.600
H16 1.176 -2.907 0.730
H17 0.010 -1.837 1.566
H18 -1.005 -1.060 -1.794
H19 0.512 -1.628 -2.552
H20 -1.780 -0.290 0.415
H21 -2.470 1.964 1.132

Forces:
C1 -0.735 -1.095 -0.366
C2 -1.833 -1.014 0.624
C3 6.118 4.840 -1.645
C4 -4.817 0.415 3.257
C5 2.056 -1.257 -4.550
C6 -2.524 -2.928 5.883
O7 2.519 1.241 -0.548
O8 -0.286 1.307 -0.903
C9 -1.329 -2.974 3.902
C10 -0.506 2.562 -1.114
C11 10.306 -3.742 -2.999
H12 -0.037 0.991 0.142
H13 0.419 -0.255 -0.205
H14 -2.303 -0.563 0.959
H15 0.005 0.207 0.191
H16 -1.103 1.026 -0.818
H17 0.963 -0.448 -1.770
H18 -0.847 0.702 -0.507
H19 1.581 0.157 -2.573
H20 -0.362 -0.316 0.225
H21 -7.284 1.145 2.817

Work:
C1 0.012
C2 0.019
C3 0.366
C4 0.229
C5 0.128
C6 0.398
O7 0.072
O8 0.029
C9 0.190
C10 0.055
C11 0.437
H12 0.011
H13 0.005
H14 0.102
H15 0.003
H16 0.026
H17 0.015
H18 0.021
H19 0.054
H20 0.003
H21 0.320

Sum of the work: 2.496 eV. Energy above the relaxed shape: 2.459 eV